## Conformers (calculated, isolated molecules, atoms numbered as in the SMILES, hydrogens last, machine-learned potential, ±0.004 eV)

### CC(C)(C)[C@@]1(N)[C@@H](C(=O)O)C[C@]1(Cl)C(F)F

| conformer | shape | ΔE (eV) |
| --- | --- | --- |
| 1 | C1-C2-C5-N6 52°; C2-C5-N6-H26 38°; C5-C7-C8-O9 95°; C7-C8-O10-H29 -179°; C11-C12-C14-F15 -50° | 0.000 |
| 2 | C1-C2-C5-N6 -61°; C2-C5-N6-H26 60°; C5-C7-C8-O9 97°; C7-C8-O10-H29 -179°; C11-C12-C14-F15 65° | 0.017 |
| 3 | C1-C2-C5-N6 -63°; C2-C5-N6-H26 174°; C5-C7-C8-O9 97°; C7-C8-O10-H29 -179°; C11-C12-C14-F15 -51° | 0.078 |
| 4 | C1-C2-C5-N6 62°; C2-C5-N6-H26 -52°; C5-C7-C8-O9 110°; C7-C8-O10-H29 9°; C11-C12-C14-F15 -167° | 0.093 |
| 5 | C1-C2-C5-N6 -180°; C2-C5-N6-H26 -58°; C5-C7-C8-O9 -80°; C7-C8-O10-H29 177°; C11-C12-C14-F15 -50° | 0.114 |

### CC(C)(C)[C@@]1(N)[C@H](C(=O)O)C[C@]1(Cl)C(F)F

| conformer | shape | ΔE (eV) |
| --- | --- | --- |
| 1 | C1-C2-C5-N6 76°; C2-C5-N6-H26 69°; C5-C7-C8-O9 26°; C7-C8-O10-H29 -179°; C11-C12-C14-F15 69°; hydrogen bond N6-H···O9 2.23 Å | 0.000 |
| 2 | C1-C2-C5-N6 -177°; C2-C5-N6-H26 -62°; C5-C7-C8-O9 79°; C7-C8-O10-H29 178°; C11-C12-C14-F15 -176° | 0.017 |
| 3 | C1-C2-C5-N6 175°; C2-C5-N6-H26 34°; C5-C7-C8-O9 42°; C7-C8-O10-H29 -177°; C11-C12-C14-F15 67° | 0.055 |
| 4 | C1-C2-C5-N6 62°; C2-C5-N6-H26 -162°; C5-C7-C8-O9 -144°; C7-C8-O10-H29 -19°; C11-C12-C14-F15 -51°; hydrogen bond O10-H···N6 1.86 Å | 0.060 |

### C#C[C@@H](C=C)C[C@@H](C=C)CCl

| conformer | shape | ΔE (eV) |
| --- | --- | --- |
| 1 | C2-C3-C4-C5 4°; C2-C3-C6-C7 62°; C3-C6-C7-C8 65°; C6-C7-C8-C9 -113°; C6-C7-C10-Cl11 175° | 0.000 |
| 2 | C2-C3-C4-C5 -125°; C2-C3-C6-C7 60°; C3-C6-C7-C8 64°; C6-C7-C8-C9 -113°; C6-C7-C10-Cl11 175° | 0.019 |
| 3 | C2-C3-C4-C5 -118°; C2-C3-C6-C7 180°; C3-C6-C7-C8 -179°; C6-C7-C8-C9 -116°; C6-C7-C10-Cl11 -56° | 0.030 |
| 4 | C2-C3-C4-C5 3°; C2-C3-C6-C7 63°; C3-C6-C7-C8 71°; C6-C7-C8-C9 14°; C6-C7-C10-Cl11 -61° | 0.046 |
| 5 | C2-C3-C4-C5 4°; C2-C3-C6-C7 -75°; C3-C6-C7-C8 66°; C6-C7-C8-C9 -132°; C6-C7-C10-Cl11 63° | 0.065 |

### C#C[C@@H](C=C)C[C@H](C=C)CCl

| conformer | shape | ΔE (eV) |
| --- | --- | --- |
| 1 | C2-C3-C4-C5 3°; C2-C3-C6-C7 54°; C3-C6-C7-C8 176°; C6-C7-C8-C9 115°; C6-C7-C10-Cl11 56° | 0.000 |
| 2 | C2-C3-C4-C5 3°; C2-C3-C6-C7 55°; C3-C6-C7-C8 -179°; C6-C7-C8-C9 -126°; C6-C7-C10-Cl11 53° | 0.035 |
| 3 | C2-C3-C4-C5 129°; C2-C3-C6-C7 53°; C3-C6-C7-C8 176°; C6-C7-C8-C9 116°; C6-C7-C10-Cl11 56° | 0.050 |
| 4 | C2-C3-C4-C5 9°; C2-C3-C6-C7 176°; C3-C6-C7-C8 -58°; C6-C7-C8-C9 122°; C6-C7-C10-Cl11 -173° | 0.060 |
| 5 | C2-C3-C4-C5 2°; C2-C3-C6-C7 -77°; C3-C6-C7-C8 -170°; C6-C7-C8-C9 116°; C6-C7-C10-Cl11 62° | 0.083 |

### CC(C)(C)/C=N/C(=O)Cc1ccc(N)cc1

| conformer | shape | ΔE (eV) |
| --- | --- | --- |
| 1 | C1-C2-C5-N6 124°; C5-N6-C7-O8 80°; N6-C7-C9-C10 67°; C7-C9-C10-C11 70°; C12-C13-N14-H31 27° | 0.000 |
| 2 | C1-C2-C5-N6 121°; C5-N6-C7-O8 71°; N6-C7-C9-C10 57°; C7-C9-C10-C11 -101°; C12-C13-N14-H31 -156° | 0.000 |
| 3 | C1-C2-C5-N6 -121°; C5-N6-C7-O8 69°; N6-C7-C9-C10 58°; C7-C9-C10-C11 -98°; C12-C13-N14-H31 157° | 0.007 |

### CC(C)(C)/C=N\C(=O)Cc1ccc(N)cc1

| conformer | shape | ΔE (eV) |
| --- | --- | --- |
| 1 | C1-C2-C5-N6 115°; C5-N6-C7-O8 83°; N6-C7-C9-C10 46°; C7-C9-C10-C11 99°; C12-C13-N14-H31 156° | 0.000 |
| 2 | C1-C2-C5-N6 34°; C5-N6-C7-O8 66°; N6-C7-C9-C10 67°; C7-C9-C10-C11 96°; C12-C13-N14-H31 26° | 0.039 |
| 3 | C1-C2-C5-N6 35°; C5-N6-C7-O8 77°; N6-C7-C9-C10 155°; C7-C9-C10-C11 67°; C12-C13-N14-H31 -27° | 0.079 |
| 4 | C1-C2-C5-N6 83°; C5-N6-C7-O8 -77°; N6-C7-C9-C10 -161°; C7-C9-C10-C11 111°; C12-C13-N14-H31 -155° | 0.080 |